Deprotonation enthalpies, computed (gas phase, 298.15 K, from a machine-learned potential, ±0.5 kcal/mol)

O=C(CCO)OCC(F)(F)F

ion formed: atom | deprotonation enthalpy (kcal/mol)
- O=C([CH-]CO)OCC(F)(F)F: C | 354.7
- O=C(CC[O-])OCC(F)(F)F: O | 361.8

NC(CO)C(=O)OCC=O

- NC(CO)C(=O)O[CH-]C=O: C | 345.7
- N[C-](CO)C(=O)OCC=O: C | 356.3
- NC(C[O-])C(=O)OCC=O: O | 359.6
- [NH-]C(CO)C(=O)OCC=O: N | 374.9

C#CC(N)C(=O)OCC

- C#C[C-](N)C(=O)OCC: C | 353.5
- [C-]#CC(N)C(=O)OCC: C | 370.4
- C#CC([NH-])C(=O)OCC: N | 380.9

O=C1OCC(c2ccc(Cl)cc2)C1C(F)F

- O=C1OCC(c2ccc(Cl)cc2)[C-]1C(F)F: C | 342.9

CC(=O)c1nc(N(C)C)cs1

- [CH2-]C(=O)c1nc(N(C)C)cs1: C | 357.5

CCC1CN(CN)CCO1

- CCC1CN(C[NH-])CCO1: N | 387.4

CC(C)(C)C1CCN(CN)CC1

- CC(C)(C)C1CCN(C[NH-])CC1: N | 390.1

CC(C)(CS(C)(=O)=O)S(C)(=O)=O

- CC(C)([CH-]S(C)(=O)=O)S(C)(=O)=O: C | 348.9
- [CH2-]S(=O)(=O)C(C)(C)CS(C)(=O)=O: C | 354.8
- [CH2-]S(=O)(=O)CC(C)(C)S(C)(=O)=O: C | 356.2

COC(=O)c1cc(Cc2ccccc2)n[nH]1

- COC(=O)c1cc(Cc2ccccc2)n[n-]1: N | 342.6

C#CCC=NCC(N)=O

- C#CCC=N[CH-]C(N)=O: C | 354.6
- C#CCC=NCC([NH-])=O: N | 358.3
- [C-]#CCC=NCC(N)=O: C | 365.4